# Electron affinities of radicals (computed, isolated molecules, 298.15 K, from a machine-learned potential, ±0.4 kcal/mol)

radical: anion, electron affinity (kcal/mol)
CC=CCC[NH]: CC=CCC[NH-], 18.0
CC=CC[CH]C#N: CC=CC[CH-]C#N, 33.8
CC=C[CH]C(N)=O: CC=C[CH-]C(N)=O, 34.4
CC=C[CH]C=O: CC=C[CH-]C=O, 40.8
CC=CCC([NH])=O: CC=CCC([NH-])=O, 66.6